Calculated bonds broken and formed (gas phase, 298.15 K, bond dissociation enthalpies in kJ/mol, from a machine-learned potential, ±2 kJ/mol)

CC(O)C(O)S(C)=O + hydrogen fluoride, F -> CS(=O)C(O)F + ethanol, CCO
Broken: C-C in CC(O)C(O)S(C)=O 354.9, F-H in hydrogen fluoride, F 570.3
Formed: C-F in CS(=O)C(O)F 472.6, C-H in ethanol, CCO 396.2
ΔH = 925.2 - 868.8 = 56.4 kJ/mol

Brc1ccncc1 + hydrogen, [H][H] -> pyridine, c1ccncc1 + hydrogen bromide, Br
Broken: C-Br in Brc1ccncc1 339.1, H-H in hydrogen, [H][H] 435.4
Formed: C-H in pyridine, c1ccncc1 468.2, Br-H in hydrogen bromide, Br 364.7
ΔH = 774.5 - 832.9 = -58.4 kJ/mol

N#CN1CCC(C=O)C1 + hydrogen peroxide, OO -> water, O + N#CN1CCC(C(=O)O)C1
Broken: H-C in N#CN1CCC(C=O)C1 377.5, O-O in hydrogen peroxide, OO 209.5
Formed: H-O in water, O 496.4, C-O in N#CN1CCC(C(=O)O)C1 459.4
ΔH = 587.0 - 955.8 = -368.8 kJ/mol